**Calculated heats of reaction (gas phase, 298.15 K, ±0.03 eV)**

reaction: type; ΔH (eV); Gibbs energy of reaction (eV); log10 K
COc1cscc1-c1ccccc1 + ClCl ⇌ COc1cscc1-c1cccc(Cl)c1 + Cl: chlorination of the aromatic ring; -1.289; -1.261; 21.3
COc1cscc1-c1ccccc1 + O[N+](=O)[O-] ⇌ COc1cscc1-c1ccccc1[N+](=O)[O-] + O: nitration of the aromatic ring with nitric acid; -1.231; -1.153; 19.5
COc1cscc1Br + ClCl ⇌ COc1csc(Cl)c1Br + Cl: chlorination of the aromatic ring; -1.076; -1.058; 17.9
COc1cscc1Br + ClCl ⇌ COc1c(Br)csc1Cl + Cl: chlorination of the aromatic ring; -0.967; -0.974; 16.5
COc1cscc1C(=O)O + O[N+](=O)[O-] ⇌ COc1csc([N+](=O)[O-])c1C(=O)O + O: nitration of the aromatic ring with nitric acid; -0.847; -0.804; 13.6
COc1cscc1C(=O)O + ClCl ⇌ O=C(O)c1cscc1OCCl + Cl: chlorination of a saturated carbon; -1.270; -1.253; 21.2
COc1cscc1C1CC1 + ClCl ⇌ COc1cscc1C1(Cl)CC1 + Cl: chlorination of a saturated carbon; -1.234; -1.179; 19.9
COc1cscc1C1CC1 + ClCl ⇌ COc1c(C2CC2)csc1Cl + Cl: chlorination of the aromatic ring; -0.984; -0.990; 16.7
COc1cscc1C=O + O[N+](=O)[O-] ⇌ COc1c(C=O)csc1[N+](=O)[O-] + O: nitration of the aromatic ring with nitric acid; -0.889; -0.845; 14.3
COc1cscc1C=O + OO ⇌ COc1cscc1C(=O)O + O: oxidation of the C(=O)-H group with hydrogen peroxide; -3.744; -3.671; 62.1
COc1cscc1Cl + O[N+](=O)[O-] ⇌ COc1csc([N+](=O)[O-])c1Cl + O: nitration of the aromatic ring with nitric acid; -0.972; -0.914; 15.5
COc1cscc1Cl + ClCl ⇌ COc1csc(Cl)c1Cl + Cl: chlorination of the aromatic ring; -1.072; -1.055; 17.8
COc1cscc1N + ClCl ⇌ COc1c(N)csc1Cl + Cl: chlorination of the aromatic ring; -0.996; -1.000; 16.9
COc1cscc1N + O[N+](=O)[O-] ⇌ COc1c(N)csc1[N+](=O)[O-] + O: nitration of the aromatic ring with nitric acid; -1.007; -0.957; 16.2
COc1cscc1N(C)C + O[N+](=O)[O-] ⇌ COc1c(N(C)C)csc1[N+](=O)[O-] + O: nitration of the aromatic ring with nitric acid; -1.011; -0.968; 16.4
COc1cscc1N(C)C + ClCl ⇌ COc1csc(Cl)c1N(C)C + Cl: chlorination of the aromatic ring; -1.002; -1.009; 17.1
COc1cscc1NC(C)=O + O ⇌ CC(=O)O + COc1cscc1N: hydrolysis of the C(=O)-N bond; 0.195; 0.134; -2.3
COc1cscc1NC(C)=O + O[N+](=O)[O-] ⇌ COc1c(NC(C)=O)csc1[N+](=O)[O-] + O: nitration of the aromatic ring with nitric acid; -0.965; -0.909; 15.4
COc1cscc1OC + ClCl ⇌ COc1cscc1OCCl + Cl: chlorination of a saturated carbon; -1.298; -1.297; 21.9
COc1cscc1OC + O[N+](=O)[O-] ⇌ COc1csc([N+](=O)[O-])c1OC + O: nitration of the aromatic ring with nitric acid; -0.976; -0.956; 16.2
COc1cscc1OC(C)=O + O ⇌ CC(=O)O + COc1cscc1O: hydrolysis of the C(=O)-O bond; -0.127; -0.182; 3.1
COc1cscc1OC(C)=O + ClCl ⇌ CC(=O)Oc1cscc1OCCl + Cl: chlorination of a saturated carbon; -1.305; -1.269; 21.4
COc1cscc1S + O[N+](=O)[O-] ⇌ COc1c(S)csc1[N+](=O)[O-] + O: nitration of the aromatic ring with nitric acid; -0.952; -0.886; 15.0
COc1cscc1S + ClCl ⇌ COc1c(S)csc1Cl + Cl: chlorination of the aromatic ring; -0.977; -0.966; 16.3